Bonds broken and formed, calculated (gas phase, 298.15 K, bond dissociation enthalpies in kJ/mol, ±2 kJ/mol)

CCc1cc(OC)no1 + chlorine (ClCl) -> hydrogen chloride (Cl) + CCc1cc(OCCl)no1
Broken: H-C in CCc1cc(OC)no1 416.3, Cl-Cl in chlorine (ClCl) 242.0
Formed: H-Cl in hydrogen chloride (Cl) 431.1, C-Cl in CCc1cc(OCCl)no1 345.8
ΔH = 658.3 - 776.9 = -118.6 kJ/mol

CCc1cc(OC)on1 + chlorine (ClCl) -> COc1cc(CCl)no1 + chloromethane (CCl)
Broken: C-C in CCc1cc(OC)on1 339.1, Cl-Cl in chlorine (ClCl) 242.0
Formed: C-Cl in COc1cc(CCl)no1 308.1, C-Cl in chloromethane (CCl) 349.7
ΔH = 581.1 - 657.8 = -76.7 kJ/mol

COc1cc(N)on1 + chlorine (ClCl) -> Nc1cc(OCCl)no1 + hydrogen chloride (Cl)
Broken: C-H in COc1cc(N)on1 416.4, Cl-Cl in chlorine (ClCl) 242.0
Formed: C-Cl in Nc1cc(OCCl)no1 346.1, H-Cl in hydrogen chloride (Cl) 431.1
ΔH = 658.4 - 777.2 = -118.8 kJ/mol

COc1cc(S)no1 + hydrogen ([H][H]) -> methane (C) + Oc1cc(S)no1
Broken: C-O in COc1cc(S)no1 234.4, H-H in hydrogen ([H][H]) 435.4
Formed: C-H in methane (C) 438.0, O-H in Oc1cc(S)no1 328.3
ΔH = 669.8 - 766.3 = -96.5 kJ/mol